Computed proton affinities (gas phase, 298.15 K, from a machine-learned potential, ±0.018 eV):

C=CP(=O)(O)O

ion formed: atom; proton affinity (eV)
C=CP(O)(O)=[OH+]: O; 8.891
C=CP(=O)(O)[OH2+]: O; 7.500

C=CP(C)(C)=O

C=CP(C)(C)=[OH+]: O; 9.518